Enthalpies of isomers of C10H18OS, calculated (isolated molecules, 298.15 K, from a machine-learned potential, ±0.9 kJ/mol)

isomer: enthalpy above the lowest of these (kJ/mol)
C[C@@H](O)[C@]12CCC[C@]1(C)S[C@@H]2C: 140
C[C@@H]1S[C@@]2(C)CCC[C@]12[C@@H](C)O: 139
C[C@@H]1S[C@@]2(C)CCC[C@@]12[C@@H](C)O: 9
C[C@@H](O)[C@@]12CCC[C@]1(C)S[C@@H]2C: 0